Bonds broken and formed, computed (gas phase, 298.15 K, bond dissociation enthalpies in kJ/mol, from a machine-learned potential, ±3 kJ/mol)

Cc1ccc(CC(=O)C(=O)CC(C)C)cc1 + Cl → Cc1ccc(CC(=O)Cl)cc1 + CC(C)CC=O
Broken: C-C in Cc1ccc(CC(=O)C(=O)CC(C)C)cc1 316.0, Cl-H in Cl 431.1
Formed: C-Cl in Cc1ccc(CC(=O)Cl)cc1 352.6, C-H in CC(C)CC=O 372.3
ΔH = 747.1 - 724.9 = 22.2 kJ/mol

Cc1ccc(CC(=O)C(=O)CCl)cc1 + ClCl → Cl + Cc1ccc(CC(=O)C(=O)CCl)cc1Cl
Broken: H-C in Cc1ccc(CC(=O)C(=O)CCl)cc1 471.5, Cl-Cl in ClCl 242.0
Formed: H-Cl in Cl 431.1, C-Cl in Cc1ccc(CC(=O)C(=O)CCl)cc1Cl 408.3
ΔH = 713.5 - 839.4 = -125.9 kJ/mol